Bond strengths of C=C(COC=C[Si](C)(C)C)S(C)=O (calculated, isolated molecules, 298.15 K, ±0.6 kcal/mol)

{"bond": "C-C", "radicals_formed": "C=[C]S(C)=O + [CH2]OC=C[Si](C)(C)C", "bond_dissociation_enthalpy_kcal_per_mol": 97.3}
{"bond": "C-O", "radicals_formed": "[CH2]C(=C)S(C)=O + C[Si](C)(C)C=C[O]", "bond_dissociation_enthalpy_kcal_per_mol": 51.3}
{"bond": "C-O", "radicals_formed": "C=C(C[O])S(C)=O + [CH]=C[Si](C)(C)C", "bond_dissociation_enthalpy_kcal_per_mol": 100.4}
{"bond": "C-Si", "radicals_formed": "[CH]=COCC(=C)S(C)=O + C[Si](C)C", "bond_dissociation_enthalpy_kcal_per_mol": 105.6}
{"bond": "C-Si", "radicals_formed": "C=C(COC=C[Si](C)C)S(C)=O + [CH3] (methyl radical)", "bond_dissociation_enthalpy_kcal_per_mol": 91.6}
{"bond": "C-S", "radicals_formed": "C=[C]COC=C[Si](C)(C)C + C[S]=O", "bond_dissociation_enthalpy_kcal_per_mol": 64.0}
{"bond": "C-S", "radicals_formed": "C=C(COC=C[Si](C)(C)C)[S]=O + [CH3] (methyl radical)", "bond_dissociation_enthalpy_kcal_per_mol": 51.5}
{"bond": "C-H", "radicals_formed": "[CH]=C(COC=C[Si](C)(C)C)S(C)=O + [H] (hydrogen atom)", "bond_dissociation_enthalpy_kcal_per_mol": 110.8}
{"bond": "C-H", "radicals_formed": "C=C([CH]OC=C[Si](C)(C)C)S(C)=O + [H] (hydrogen atom)", "bond_dissociation_enthalpy_kcal_per_mol": 83.3}
{"bond": "C-H", "radicals_formed": "C=C(CO[C]=C[Si](C)(C)C)S(C)=O + [H] (hydrogen atom)", "bond_dissociation_enthalpy_kcal_per_mol": 107.8}
{"bond": "C-H", "radicals_formed": "C=C(COC=[C][Si](C)(C)C)S(C)=O + [H] (hydrogen atom)", "bond_dissociation_enthalpy_kcal_per_mol": 103.7}
{"bond": "C-H", "radicals_formed": "[CH2][Si](C)(C)C=COCC(=C)S(C)=O + [H] (hydrogen atom)", "bond_dissociation_enthalpy_kcal_per_mol": 101.3}
{"bond": "C-H", "radicals_formed": "[CH2]S(=O)C(=C)COC=C[Si](C)(C)C + [H] (hydrogen atom)", "bond_dissociation_enthalpy_kcal_per_mol": 102.0}